Proton affinities (calculated, isolated molecules, 298.15 K, machine-learned potential, ±1.9 kJ/mol)

COCCN=CC(C)=O:

ion formed: atom; proton affinity (kJ/mol)
COCC[NH+]=CC(C)=O: N; 920
COCCN=CC(C)=[OH+]: O; 856

COCCN=C[SiH3]:

COCC[NH+]=C[SiH3]: N; 952

COCN=CC(N)=O:

COC[NH+]=CC(N)=O: N; 903
COCN=CC(N)=[OH+]: O; 890